# Conformers, calculated (isolated molecules, atoms numbered as in the SMILES, hydrogens last, ±0.004 eV)

## CS[C@@H]1C[C@@H](C(=O)N[C@@]23CCCC[C@@H]2NCO3)[C@@H]1OCC1CC1

conformer  shape                                                                                                                                                 energy above the lowest (eV)
1          C1-S2-C3-C4 -77°; C4-C5-C6-O7 -9°; C5-C6-N8-C9 -161°; C6-N8-C9-C10 171°; C5-C18-O19-C20 180°; N8 on C9 axial; O17 on C9 equatorial; N15 on C14 axial  0.000
2          C1-S2-C3-C4 50°; C4-C5-C6-O7 -4°; C5-C6-N8-C9 -160°; C6-N8-C9-C10 170°; C5-C18-O19-C20 155°; N8 on C9 axial; O17 on C9 equatorial; N15 on C14 axial   0.082
3          C1-S2-C3-C4 174°; C4-C5-C6-O7 50°; C5-C6-N8-C9 14°; C6-N8-C9-C10 59°; C5-C18-O19-C20 70°                                                              0.154
4          C1-S2-C3-C4 -164°; C4-C5-C6-O7 126°; C5-C6-N8-C9 179°; C6-N8-C9-C10 -69°; C5-C18-O19-C20 172°                                                         0.227
5          C1-S2-C3-C4 -77°; C4-C5-C6-O7 11°; C5-C6-N8-C9 -171°; C6-N8-C9-C10 -69°; C5-C18-O19-C20 177°                                                          0.246

## CS[C@@H]1C[C@@H](C(=O)N[C@]23CCCC[C@@H]2NCO3)[C@H]1OCC1CC1

conformer  shape                                                                                                                                                                                         energy above the lowest (eV)
1          C1-S2-C3-C4 -68°; C4-C5-C6-O7 -29°; C5-C6-N8-C9 -167°; C6-N8-C9-C10 -67°; C5-C18-O19-C20 -173°; N8 on C9 axial; O17 on C9 equatorial; N15 on C14 equatorial; hydrogen bond N8-H···O19 1.99 Å  0.000
2          C1-S2-C3-C4 49°; C4-C5-C6-O7 12°; C5-C6-N8-C9 175°; C6-N8-C9-C10 173°; C5-C18-O19-C20 176°; hydrogen bond N15-H···O7 1.96 Å                                                                   0.195
3          C1-S2-C3-C4 -74°; C4-C5-C6-O7 176°; C5-C6-N8-C9 168°; C6-N8-C9-C10 167°; C5-C18-O19-C20 180°; N8 on C9 axial; O17 on C9 equatorial; N15 on C14 equatorial; hydrogen bond N15-H···O7 1.91 Å    0.225
4          C1-S2-C3-C4 173°; C4-C5-C6-O7 179°; C5-C6-N8-C9 180°; C6-N8-C9-C10 -38°; C5-C18-O19-C20 -178°; N8 on C9 axial; O17 on C9 equatorial; N15 on C14 equatorial                                    0.228

## CS[C@@H]1C[C@@H](C(=O)N[C@]23CCCC[C@H]2NCO3)[C@@H]1OCC1CC1

conformer  shape                                                                                                                                                                                      energy above the lowest (eV)
1          C1-S2-C3-C4 -70°; C4-C5-C6-O7 21°; C5-C6-N8-C9 -168°; C6-N8-C9-C10 62°; C5-C18-O19-C20 171°; N8 on C9 equatorial; O17 on C9 axial; N15 on C14 equatorial                                   0.000
2          C1-S2-C3-C4 -74°; C4-C5-C6-O7 44°; C5-C6-N8-C9 179°; C6-N8-C9-C10 170°; C5-C18-O19-C20 79°; hydrogen bond N15-H···O7 2.18 Å                                                                0.023
3          C1-S2-C3-C4 -82°; C4-C5-C6-O7 19°; C5-C6-N8-C9 -177°; C6-N8-C9-C10 140°; C5-C18-O19-C20 83°; N8 on C9 equatorial; O17 on C9 axial; N15 on C14 equatorial; hydrogen bond N15-H···O7 2.06 Å  0.116
4          C1-S2-C3-C4 -81°; C4-C5-C6-O7 126°; C5-C6-N8-C9 176°; C6-N8-C9-C10 155°; C5-C18-O19-C20 85°; N8 on C9 equatorial; O17 on C9 axial; N15 on C14 equatorial; hydrogen bond N15-H···O7 1.98 Å  0.162
5          C1-S2-C3-C4 -162°; C4-C5-C6-O7 67°; C5-C6-N8-C9 168°; C6-N8-C9-C10 -175°; C5-C18-O19-C20 172°                                                                                              0.166

## CS[C@@H]1C[C@H](C(=O)N[C@@]23CCCC[C@@H]2NCO3)[C@H]1OCC1CC1

conformer  shape                                                                                                                                                                                          energy above the lowest (eV)
1          C1-S2-C3-C4 52°; C4-C5-C6-O7 9°; C5-C6-N8-C9 161°; C6-N8-C9-C10 53°; C5-C18-O19-C20 -171°; N8 on C9 axial; O17 on C9 equatorial; N15 on C14 axial                                              0.000
2          C1-S2-C3-C4 -75°; C4-C5-C6-O7 -58°; C5-C6-N8-C9 -173°; C6-N8-C9-C10 177°; C5-C18-O19-C20 -98°                                                                                                  0.015
3          C1-S2-C3-C4 -64°; C4-C5-C6-O7 10°; C5-C6-N8-C9 159°; C6-N8-C9-C10 57°; C5-C18-O19-C20 -143°; N8 on C9 axial; O17 on C9 equatorial; N15 on C14 axial                                            0.065
4          C1-S2-C3-C4 -70°; C4-C5-C6-O7 -142°; C5-C6-N8-C9 -171°; C6-N8-C9-C10 -137°; C5-C18-O19-C20 -81°; N8 on C9 equatorial; O17 on C9 axial; N15 on C14 equatorial; hydrogen bond N15-H···O7 2.16 Å  0.078
5          C1-S2-C3-C4 176°; C4-C5-C6-O7 23°; C5-C6-N8-C9 177°; C6-N8-C9-C10 -85°; C5-C18-O19-C20 64°                                                                                                     0.087

## CS[C@@H]1C[C@@H](C(=O)N[C@@H]2O[C@@H]3[C@H]2CC[C@@H]3NO)CCN1

conformer  shape                                                                                                                               energy above the lowest (eV)
1          C1-S2-C3-C4 -177°; C4-C5-C6-O7 53°; C5-C6-N8-C9 175°; C6-N8-C9-O10 -113°; C14-C15-N16-O17 53°; S2 on C3 axial; C6 on C5 equatorial  0.000
2          C1-S2-C3-C4 -65°; C4-C5-C6-O7 77°; C5-C6-N8-C9 -3°; C6-N8-C9-O10 55°; C14-C15-N16-O17 174°; S2 on C3 axial; C6 on C5 equatorial     0.134
3          C1-S2-C3-C4 52°; C4-C5-C6-O7 100°; C5-C6-N8-C9 -13°; C6-N8-C9-O10 -70°; C14-C15-N16-O17 51°; S2 on C3 axial; C6 on C5 equatorial    0.218
4          C1-S2-C3-C4 -171°; C4-C5-C6-O7 48°; C5-C6-N8-C9 175°; C6-N8-C9-O10 -111°; C14-C15-N16-O17 -179°                                     0.233
5          C1-S2-C3-C4 -162°; C4-C5-C6-O7 55°; C5-C6-N8-C9 175°; C6-N8-C9-O10 -107°; C14-C15-N16-O17 -179°                                     0.291

## CS[C@@H]1C[C@@H](C(=O)N[C@@H]2O[C@H]3[C@@H]2CC[C@H]3NO)CCN1

conformer  shape                                                                                                                                                                  energy above the lowest (eV)
1          C1-S2-C3-C4 -176°; C4-C5-C6-O7 52°; C5-C6-N8-C9 -179°; C6-N8-C9-O10 -175°; C14-C15-N16-O17 179°; S2 on C3 axial; C6 on C5 equatorial                                   0.000
2          C1-S2-C3-C4 -173°; C4-C5-C6-O7 140°; C5-C6-N8-C9 159°; C6-N8-C9-O10 -99°; C14-C15-N16-O17 -78°; S2 on C3 equatorial; C6 on C5 axial                                    0.007
3          C1-S2-C3-C4 -175°; C4-C5-C6-O7 -41°; C5-C6-N8-C9 177°; C6-N8-C9-O10 -160°; C14-C15-N16-O17 45°; S2 on C3 axial; C6 on C5 equatorial; hydrogen bond O17-H···O10 2.24 Å  0.132
4          C1-S2-C3-C4 -180°; C4-C5-C6-O7 60°; C5-C6-N8-C9 174°; C6-N8-C9-O10 -108°; C14-C15-N16-O17 179°                                                                         0.207
5          C1-S2-C3-C4 -56°; C4-C5-C6-O7 60°; C5-C6-N8-C9 174°; C6-N8-C9-O10 -115°; C14-C15-N16-O17 -173°; S2 on C3 equatorial; C6 on C5 axial                                    0.230